Conformers (computed, isolated molecules, atoms numbered as in the SMILES, hydrogens last, ±0.1 kcal/mol)

CS[C@H]1CSCC[C@H](OC(=O)[C@@H]2CCNCO2)[C@H]1C=O

{"conformer": "1", "shape": "C1-S2-C3-C4 159°; C7-C8-O9-C10 156°; C8-O9-C10-O11 -4°; O9-C10-C12-C13 80°; C8-C18-C19-O20 -25°", "relative_energy_kcal_per_mol": 0.00}
{"conformer": "2", "shape": "C1-S2-C3-C4 121°; C7-C8-O9-C10 81°; C8-O9-C10-O11 7°; O9-C10-C12-C13 -179°; C8-C18-C19-O20 161°; C10 on C12 equatorial", "relative_energy_kcal_per_mol": 1.82}
{"conformer": "3", "shape": "C1-S2-C3-C4 69°; C7-C8-O9-C10 83°; C8-O9-C10-O11 -3°; O9-C10-C12-C13 -72°; C8-C18-C19-O20 -159°; C10 on C12 equatorial", "relative_energy_kcal_per_mol": 1.92}
{"conformer": "4", "shape": "C1-S2-C3-C4 176°; C7-C8-O9-C10 139°; C8-O9-C10-O11 -3°; O9-C10-C12-C13 -79°; C8-C18-C19-O20 -108°", "relative_energy_kcal_per_mol": 2.69}
{"conformer": "5", "shape": "C1-S2-C3-C4 -73°; C7-C8-O9-C10 85°; C8-O9-C10-O11 -4°; O9-C10-C12-C13 -75°; C8-C18-C19-O20 -32°", "relative_energy_kcal_per_mol": 3.26}

CS[C@H]1CSCC[C@H](OC(=O)[C@@H]2CCNCO2)[C@@H]1C=O

{"conformer": "1", "shape": "C1-S2-C3-C4 76°; C7-C8-O9-C10 168°; C8-O9-C10-O11 -3°; O9-C10-C12-C13 88°; C8-C18-C19-O20 60°; C10 on C12 equatorial", "relative_energy_kcal_per_mol": 0.00}
{"conformer": "2", "shape": "C1-S2-C3-C4 88°; C7-C8-O9-C10 136°; C8-O9-C10-O11 -5°; O9-C10-C12-C13 110°; C8-C18-C19-O20 -117°; C10 on C12 equatorial", "relative_energy_kcal_per_mol": 1.07}
{"conformer": "3", "shape": "C1-S2-C3-C4 -53°; C7-C8-O9-C10 81°; C8-O9-C10-O11 3°; O9-C10-C12-C13 169°; C8-C18-C19-O20 -104°; C10 on C12 equatorial", "relative_energy_kcal_per_mol": 1.67}
{"conformer": "4", "shape": "C1-S2-C3-C4 -53°; C7-C8-O9-C10 82°; C8-O9-C10-O11 1°; O9-C10-C12-C13 121°; C8-C18-C19-O20 -106°; C10 on C12 equatorial", "relative_energy_kcal_per_mol": 1.96}
{"conformer": "5", "shape": "C1-S2-C3-C4 79°; C7-C8-O9-C10 83°; C8-O9-C10-O11 2°; O9-C10-C12-C13 162°; C8-C18-C19-O20 -113°; C10 on C12 equatorial", "relative_energy_kcal_per_mol": 3.62}